**Computed conformers (isolated molecules, atoms numbered as in the SMILES, hydrogens last, ±0.1 kcal/mol)**

COC/C=C/C=C/C=C\C#N:

| conformer | shape | relative energy (kcal/mol) |
| --- | --- | --- |
| 1 | C1-O2-C3-C4 180°; O2-C3-C4-C5 0°; C4-C5-C6-C7 -180°; C6-C7-C8-C9 -180° | 0.00 |
| 2 | C1-O2-C3-C4 71°; O2-C3-C4-C5 -124°; C4-C5-C6-C7 -180°; C6-C7-C8-C9 -180° | 0.27 |
| 3 | C1-O2-C3-C4 177°; O2-C3-C4-C5 127°; C4-C5-C6-C7 180°; C6-C7-C8-C9 180° | 0.47 |
| 4 | C1-O2-C3-C4 82°; O2-C3-C4-C5 9°; C4-C5-C6-C7 179°; C6-C7-C8-C9 180° | 0.68 |
| 5 | C1-O2-C3-C4 -179°; O2-C3-C4-C5 1°; C4-C5-C6-C7 25°; C6-C7-C8-C9 179° | 2.83 |

COC/C=C/C=C\C=C\C#N:

| conformer | shape | relative energy (kcal/mol) |
| --- | --- | --- |
| 1 | C1-O2-C3-C4 180°; O2-C3-C4-C5 0°; C4-C5-C6-C7 180°; C6-C7-C8-C9 180° | 0.00 |
| 2 | C1-O2-C3-C4 -72°; O2-C3-C4-C5 123°; C4-C5-C6-C7 180°; C6-C7-C8-C9 -180° | 0.66 |
| 3 | C1-O2-C3-C4 -177°; O2-C3-C4-C5 -127°; C4-C5-C6-C7 -180°; C6-C7-C8-C9 179° | 0.80 |
| 4 | C1-O2-C3-C4 -83°; O2-C3-C4-C5 -9°; C4-C5-C6-C7 180°; C6-C7-C8-C9 -179° | 0.83 |
| 5 | C1-O2-C3-C4 78°; O2-C3-C4-C5 122°; C4-C5-C6-C7 -179°; C6-C7-C8-C9 180° | 2.14 |

OC[C@@H]1C=C(C2CC2)C1:

| conformer | shape | relative energy (kcal/mol) |
| --- | --- | --- |
| 1 | H10-O1-C2-C3 -43°; O1-C2-C3-C4 51°; C4-C5-C6-C7 4° | 0.00 |
| 2 | H10-O1-C2-C3 -59°; O1-C2-C3-C4 172°; C4-C5-C6-C7 6° | 0.68 |
| 3 | H10-O1-C2-C3 62°; O1-C2-C3-C4 168°; C4-C5-C6-C7 10° | 0.91 |
| 4 | H10-O1-C2-C3 -178°; O1-C2-C3-C4 172°; C4-C5-C6-C7 6° | 0.96 |

O/N=C/[C@@H]1CCN(/C=N/c2[nH]cc3ccccc23)CS1:

| conformer | shape | relative energy (kcal/mol) |
| --- | --- | --- |
| 1 | H21-O1-N2-C3 179°; N2-C3-C4-C5 4°; C6-N7-C8-N9 159°; C8-N9-C10-N11 152° | 0.00 |
| 2 | H21-O1-N2-C3 180°; N2-C3-C4-C5 6°; C6-N7-C8-N9 -13°; C8-N9-C10-N11 153° | 0.07 |
| 3 | H21-O1-N2-C3 179°; N2-C3-C4-C5 4°; C6-N7-C8-N9 -9°; C8-N9-C10-N11 -153° | 0.12 |
| 4 | H21-O1-N2-C3 -180°; N2-C3-C4-C5 -6°; C6-N7-C8-N9 9°; C8-N9-C10-N11 152° | 5.81 |

O/N=C/[C@@H]1CCN(/C=N\c2[nH]cc3ccccc23)CS1:

| conformer | shape | relative energy (kcal/mol) |
| --- | --- | --- |
| 1 | H21-O1-N2-C3 179°; N2-C3-C4-C5 3°; C6-N7-C8-N9 -39°; C8-N9-C10-N11 150° | 0.00 |
| 2 | H21-O1-N2-C3 179°; N2-C3-C4-C5 -114°; C6-N7-C8-N9 -40°; C8-N9-C10-N11 150° | 1.50 |
| 3 | H21-O1-N2-C3 180°; N2-C3-C4-C5 -123°; C6-N7-C8-N9 -15°; C8-N9-C10-N11 121° | 1.72 |
| 4 | H21-O1-N2-C3 180°; N2-C3-C4-C5 -122°; C6-N7-C8-N9 39°; C8-N9-C10-N11 55° | 2.67 |

O/N=C\[C@@H]1CCN(/C=N\c2[nH]cc3ccccc23)CS1:

| conformer | shape | relative energy (kcal/mol) |
| --- | --- | --- |
| 1 | H21-O1-N2-C3 -178°; N2-C3-C4-C5 -84°; C6-N7-C8-N9 -176°; C8-N9-C10-N11 147° | 0.00 |
| 2 | H21-O1-N2-C3 -178°; N2-C3-C4-C5 -113°; C6-N7-C8-N9 -178°; C8-N9-C10-N11 148° | 0.29 |
| 3 | H21-O1-N2-C3 -178°; N2-C3-C4-C5 -78°; C6-N7-C8-N9 -40°; C8-N9-C10-N11 151° | 0.34 |
| 4 | H21-O1-N2-C3 -178°; N2-C3-C4-C5 -85°; C6-N7-C8-N9 -33°; C8-N9-C10-N11 144° | 3.20 |
| 5 | H21-O1-N2-C3 -178°; N2-C3-C4-C5 -119°; C6-N7-C8-N9 -34°; C8-N9-C10-N11 144° | 3.45 |